Computed geometry of C=CCC[C@@H](C=C)c1ccc(Cl)cc1, C13H15Cl (gas phase, Å, at the energy minimum):

29
C13H15Cl
Cl -4.360 -2.319 1.457
H -0.074 -2.348 -0.792
H 1.944 -1.072 -0.146
C 0.505 0.307 -0.963
H 2.290 2.544 0.991
H -1.675 1.498 0.166
C 1.749 0.003 -0.128
H 2.611 0.489 -0.593
C 1.694 -0.688 -2.969
H -2.057 -3.427 0.224
H 0.333 1.388 -0.930
H 0.784 -0.018 1.809
C 0.646 -0.082 -2.411
C -2.879 -0.178 0.737
H 2.575 -0.955 -2.403
C -1.756 0.419 0.172
C 1.635 0.465 1.325
C 0.513 2.574 2.087
C -1.964 -2.351 0.208
C 1.506 1.952 1.454
C -0.853 -1.737 -0.355
C -2.970 -1.562 0.752
H -0.211 0.154 -3.033
H -3.674 0.418 1.160
C -0.730 -0.347 -0.375
H 2.533 0.140 1.857
H 1.694 -0.931 -4.022
H 0.477 3.651 2.161
H -0.285 2.014 2.557

Rotational constants (GHz): 0.879, 0.355, 0.282